Geometry of C[C@@H]1CCC[C@@H]2[C@H](CN)[C@H]3CNC[C@@H]3[C@H]2C1, C14H26N2, calculated (gas phase, Å, at the energy minimum)

42
C[C@@H]1CCC[C@@H]2[C@H](CN)[C@H]3CNC[C@@H]3[C@H]2C1 C14H26N2
H -1.79 -1.17 -2.82
H 1.81 3.14 0.75
H -0.97 -0.25 -4.91
C 0.36 0.26 0.59
H 1.19 -2.07 1.98
H 1.36 0.53 -1.78
H -1.03 -2.43 -1.14
N -0.88 0.31 -4.08
C 1.77 2.46 -0.10
H 1.13 2.41 -3.28
H -1.69 -0.37 0.21
H 2.67 1.84 -0.09
C -0.72 -0.47 -0.28
H -1.66 -2.78 1.14
H -0.67 0.10 4.65
H -1.57 -0.97 2.56
C -0.89 -0.55 -2.89
H -0.04 -1.22 -2.96
C 0.54 1.58 -0.13
H 1.29 -0.31 0.48
H -0.76 -1.66 4.76
H -0.27 -3.76 0.74
C 0.49 1.17 -1.59
H -0.69 1.17 2.23
C 0.70 2.50 -2.28
H -0.34 2.21 0.07
H 0.79 -0.87 4.47
C -0.76 0.31 -1.64
C 0.12 -2.20 2.17
H -0.24 3.04 -2.37
C -0.49 -0.91 2.74
H 0.04 -2.98 2.93
N 1.62 3.23 -1.36
H -1.63 0.98 -1.62
H 2.52 3.37 -1.80
C -0.40 -1.96 -0.38
C -0.59 -2.73 0.92
H 0.64 -2.07 -0.72
C -0.27 -0.83 4.24
H 0.95 0.68 2.60
H -1.68 0.93 -4.06
C 0.04 0.36 2.08

Rotational constants (GHz): 0.784, 0.374, 0.271